**Calculated bonds broken and formed (isolated molecules, 298.15 K, bond dissociation enthalpies in kcal/mol, from a machine-learned potential, ±0.6 kcal/mol)**

ClC1CCCC1c1ccccc1 + Br -> ClC1CCCC1Br + c1ccccc1: ΔH 5.0 kcal/mol
  broken: C-C in ClC1CCCC1c1ccccc1 97.9, Br-H in Br 87.2
  formed: C-Br in ClC1CCCC1Br 67.5, C-H in c1ccccc1 112.6